Conformers (computed, gas phase, atoms numbered as in the SMILES, hydrogens last, machine-learned potential, ±0.4 kJ/mol)

CS[C@H]1C[C@@H](C)CC[C@H]1NC(C)=O

conformer: shape | ΔE (kJ/mol)
1: C1-S2-C3-C4 -178°; C8-C9-N10-C11 -78°; C9-N10-C11-C12 -170°; S2 on C3 equatorial; C6 on C5 equatorial; N10 on C9 axial | 0.00
2: C1-S2-C3-C4 -178°; C8-C9-N10-C11 -79°; C9-N10-C11-C12 -169°; S2 on C3 equatorial; C6 on C5 equatorial; N10 on C9 axial | 0.41
3: C1-S2-C3-C4 65°; C8-C9-N10-C11 -77°; C9-N10-C11-C12 -175°; S2 on C3 equatorial; C6 on C5 equatorial; N10 on C9 axial | 6.20
4: C1-S2-C3-C4 75°; C8-C9-N10-C11 -79°; C9-N10-C11-C12 176°; S2 on C3 axial; C6 on C5 axial; N10 on C9 equatorial | 15.24
5: C1-S2-C3-C4 -49°; C8-C9-N10-C11 -82°; C9-N10-C11-C12 176°; S2 on C3 equatorial; C6 on C5 equatorial; N10 on C9 axial | 16.21

CS[C@H]1C[C@@H](C)CC[C@@H]1NC(C)=O

1: C1-S2-C3-C4 -74°; C8-C9-N10-C11 79°; C9-N10-C11-C12 170°; S2 on C3 equatorial; C6 on C5 equatorial; N10 on C9 equatorial | 0.00
2: C1-S2-C3-C4 70°; C8-C9-N10-C11 77°; C9-N10-C11-C12 170°; S2 on C3 equatorial; C6 on C5 equatorial; N10 on C9 equatorial | 3.77
3: C1-S2-C3-C4 77°; C8-C9-N10-C11 -71°; C9-N10-C11-C12 -169°; S2 on C3 equatorial; C6 on C5 equatorial; N10 on C9 equatorial | 8.08
4: C1-S2-C3-C4 149°; C8-C9-N10-C11 137°; C9-N10-C11-C12 -18°; S2 on C3 equatorial; C6 on C5 equatorial; N10 on C9 equatorial | 11.50
5: C1-S2-C3-C4 154°; C8-C9-N10-C11 82°; C9-N10-C11-C12 -174°; S2 on C3 equatorial; C6 on C5 equatorial; N10 on C9 equatorial | 11.99

C#Cc1cc(N(C)CF)c(CC)c(S(C)(=O)=O)n1

1: C4-C5-N6-C7 -102°; C5-N6-C8-F9 -77°; C5-C10-C11-C12 81°; C10-C13-S14-C15 179° | 0.00
2: C4-C5-N6-C7 -34°; C5-N6-C8-F9 -74°; C5-C10-C11-C12 -79°; C10-C13-S14-C15 -179° | 2.07
3: C4-C5-N6-C7 -112°; C5-N6-C8-F9 -79°; C5-C10-C11-C12 -108°; C10-C13-S14-C15 162° | 3.89